Computed bond dissociation enthalpy by substituent (gas phase, 298.15 K, from a machine-learned potential, ±2 kJ/mol)

| substituent | molecule | product | bond dissociation enthalpy (kJ/mol) |
| --- | --- | --- | --- |
| bromo | N#Cc1ccc(COC(=S)CBr)cc1 | N#Cc1ccc(CO[C]=S)cc1 + [CH2]Br | 365 |
| difluoromethyl | N#Cc1ccc(COC(=S)CC(F)F)cc1 | N#Cc1ccc(CO[C]=S)cc1 + [CH2]C(F)F | 380 |
| methoxycarbonyl | COC(=O)CC(=S)OCc1ccc(C#N)cc1 | [CH2]C(=O)OC + N#Cc1ccc(CO[C]=S)cc1 | 355 |
| isopropyl | CC(C)CC(=S)OCc1ccc(C#N)cc1 | [CH2]C(C)C + N#Cc1ccc(CO[C]=S)cc1 | 381 |
| H | CC(=S)OCc1ccc(C#N)cc1 | [CH3] + N#Cc1ccc(CO[C]=S)cc1 | 378 |
| methylsulfinyl | CS(=O)CC(=S)OCc1ccc(C#N)cc1 | [CH2]S(C)=O + N#Cc1ccc(CO[C]=S)cc1 | 379 |
| dihydroxyboryl | N#Cc1ccc(COC(=S)CB(O)O)cc1 | N#Cc1ccc(CO[C]=S)cc1 + [CH2]B(O)O | 374 |

| substituent | molecule | product | bond dissociation enthalpy (kJ/mol) |
| --- | --- | --- | --- |
| fluoro | FCSCC1CC1 | FCS[CH]C1CC1 + [H] | 392 |
| cyclopropyl | C1CC1CSCC1CC1 | [CH](SCC1CC1)C1CC1 + [H] | 385 |
| isopropyl | CC(C)CSCC1CC1 | CC(C)CS[CH]C1CC1 + [H] | 384 |
| propargyl | C#CCCSCC1CC1 | C#CCCS[CH]C1CC1 + [H] | 384 |
| acetyl | CC(=O)CSCC1CC1 | CC(=O)CS[CH]C1CC1 + [H] | 391 |
| cyano | N#CCSCC1CC1 | N#CCS[CH]C1CC1 + [H] | 394 |
| carbamoyl | NC(=O)CSCC1CC1 | NC(=O)CS[CH]C1CC1 + [H] | 391 |
| dimethylamino | CN(C)CSCC1CC1 | CN(C)CS[CH]C1CC1 + [H] | 387 |

| substituent | molecule | product | bond dissociation enthalpy (kJ/mol) |
| --- | --- | --- | --- |
| cyano | N#Cc1cccc(NCC=O)c1 | N#Cc1c[c]cc(NCC=O)c1 + [H] | 474 |
| ethyl | CCc1cccc(NCC=O)c1 | CCc1c[c]cc(NCC=O)c1 + [H] | 470 |
| phenyl | O=CCNc1cccc(-c2ccccc2)c1 | O=CCNc1c[c]cc(-c2ccccc2)c1 + [H] | 471 |
| cyclopropyl | O=CCNc1cccc(C2CC2)c1 | O=CCNc1c[c]cc(C2CC2)c1 + [H] | 470 |
| methylthio | CSc1cccc(NCC=O)c1 | CSc1c[c]cc(NCC=O)c1 + [H] | 470 |
| carboxy | O=CCNc1cccc(C(=O)O)c1 | O=CCNc1c[c]cc(C(=O)O)c1 + [H] | 470 |
| mercapto | O=CCNc1cccc(S)c1 | O=CCNc1c[c]cc(S)c1 + [H] | 470 |
| hydroxy | O=CCNc1cccc(O)c1 | O=CCNc1c[c]cc(O)c1 + [H] | 471 |